Calculated vibrations (isolated molecules, harmonic):

**CO[C@H]1CCCC[C@@H]1CC[C@H]1CCC[C@H]([N+](=O)[O-])N1, C14H26N2O3**

Frequencies (harmonic, cm-1): 19, 26, 33, 46, 54, 85, 96, 110, 152, 173, 202, 217, 236, 247, 276, 288, 322, 335, 371, 394, 407, 423, 437, 454, 472, 501, 533, 545, 568, 616, 634, 712, 758, 782, 794, 817, 852, 856, 866, 888, 904, 922, 931, 958, 966, 971, 994, 1015, 1037, 1064, 1076, 1084, 1096, 1104, 1121, 1128, 1139, 1149, 1160, 1178, 1185, 1200, 1208, 1226, 1230, 1242, 1252, 1261, 1288, 1294, 1305, 1326, 1331, 1334, 1346, 1349, 1361, 1366, 1373, 1378, 1381, 1382, 1385, 1392, 1399, 1405, 1406, 1417, 1427, 1480, 1486, 1489, 1492, 1495, 1497, 1499, 1502, 1505, 1508, 1509, 1511, 1520, 1603, 2939, 2978, 2998, 3000, 3010, 3018, 3020, 3024, 3028, 3030, 3038, 3054, 3059, 3060, 3063, 3076, 3078, 3081, 3082, 3086, 3090, 3098, 3107, 3132, 3133, 3558
Zero-point energy: 1058.6 kJ/mol
Entropy at 298.15 K (vibrations below 60 cm^-1 counted as 60): 592.5 J/(mol K)
Rotational constants (GHz): 0.588, 0.200, 0.171

**CO[C@H]1CCCC[C@@H]1Nc1cc(C=O)nnc1Br, C12H16BrN3O2**

Frequencies (harmonic, cm-1): 29, 44, 51, 65, 78, 112, 131, 154, 162, 175, 201, 217, 243, 265, 299, 328, 351, 366, 414, 424, 454, 463, 480, 497, 519, 537, 608, 622, 639, 720, 757, 782, 808, 861, 863, 890, 920, 936, 976, 1022, 1024, 1044, 1063, 1069, 1083, 1114, 1125, 1144, 1149, 1169, 1185, 1191, 1197, 1228, 1246, 1276, 1284, 1318, 1323, 1344, 1356, 1367, 1378, 1383, 1390, 1394, 1402, 1424, 1459, 1481, 1494, 1494, 1501, 1504, 1512, 1521, 1530, 1583, 1624, 1761, 2951, 2988, 2999, 3007, 3025, 3030, 3038, 3040, 3074, 3087, 3090, 3096, 3099, 3145, 3222, 3569
Zero-point energy: 724.1 kJ/mol
Entropy at 298.15 K (vibrations below 60 cm^-1 counted as 60): 567.3 J/(mol K)
Rotational constants (GHz): 0.359, 0.241, 0.155

**CO[C@H]1CCCC[C@H]1O[C@@H]1CC[C@@H](S(N)(=O)=O)C1, C12H23NO4S**

Frequencies (harmonic, cm-1): 18, 29, 51, 64, 71, 87, 105, 126, 156, 198, 212, 223, 236, 256, 275, 322, 328, 353, 372, 381, 408, 429, 451, 462, 477, 512, 546, 582, 633, 648, 667, 692, 784, 799, 830, 848, 865, 884, 907, 916, 932, 937, 952, 960, 971, 985, 1035, 1046, 1059, 1070, 1086, 1088, 1096, 1103, 1108, 1148, 1164, 1167, 1176, 1186, 1187, 1216, 1226, 1227, 1237, 1274, 1286, 1288, 1301, 1321, 1330, 1337, 1346, 1353, 1362, 1371, 1374, 1383, 1388, 1394, 1400, 1414, 1428, 1474, 1480, 1482, 1486, 1490, 1494, 1501, 1503, 1507, 1520, 1595, 2953, 3000, 3017, 3024, 3036, 3044, 3048, 3060, 3063, 3066, 3081, 3082, 3083, 3089, 3093, 3097, 3100, 3121, 3128, 3135, 3135, 3537, 3647
Zero-point energy: 939.6 kJ/mol
Entropy at 298.15 K (vibrations below 60 cm^-1 counted as 60): 581.3 J/(mol K)
Rotational constants (GHz): 0.802, 0.183, 0.168